Bond dissociation enthalpies of N#Cn1cnc(C(O)F)n1, computed (isolated molecules, 298.15 K, from a machine-learned potential, ±2 kJ/mol):

bond	radicals formed	bond dissociation enthalpy (kJ/mol)
C-H	N#Cn1[c]nc(C(O)F)n1 + hydrogen atom, [H]	504
O-H	N#Cn1cnc(C([O])F)n1 + hydrogen atom, [H]	462
C-C	N#Cn1cn[c]n1 + O[CH]F	460
C-N	[C]#N + OC(F)C1=N[N]C=N1	459
C-F	N#Cn1cnc([CH]O)n1 + fluorine atom, [F]	429
C-O	N#Cn1cnc([CH]F)n1 + hydroxyl radical, [OH]	397
C-H	N#Cn1cnc([C](O)F)n1 + hydrogen atom, [H]	382